One bond to hydrogen stretched or pressed: calculated positions (Å) and forces (kcal/mol/Å, ±0.2); atoms in the order of the SMILES, hydrogens last

molecule                                      bond     relaxed length (Å)  length (Å)  force on H, away from its neighbour (kcal/mol/Å)  energy above the relaxed shape (kcal/mol)
C=C/C=N/C(=O)CN(C)C                           C3–H14   1.093               0.962       144.8                                             8.3
C=C[C@@H](C[C@@H](C=C)Oc1ccccc1)[N+](=O)[O-]  C12–H30  1.080               1.188       -64.7                                             3.9
COc1ccc(/C=C\C=C\P(C)C)cc1                    C9–H23   1.083               1.408       -109.6                                            24.0
CSCCBr                                        C1–H8    1.087               1.305       -93.0                                             12.4

## C=C/C=N/C(=O)CN(C)C

atom x y z Fx Fy Fz
C1 -0.476 -1.611 -3.787 0.2 -0.3 -0.6
C2 -1.112 -0.903 -2.849 -2.5 2.6 0.6
C3 -0.849 -1.108 -1.434 -91.6 95.8 -37.0
N4 -1.444 -0.418 -0.541 -3.4 4.4 2.1
C5 -1.180 -0.725 0.806 0.5 -0.1 -1.7
O6 -1.392 -1.816 1.282 -0.5 -1.0 0.7
C7 -0.694 0.457 1.616 0.1 0.9 0.3
N8 0.536 0.992 1.060 -0.6 -0.2 0.0
C9 1.630 0.058 1.259 0.6 0.4 -0.3
C10 0.849 2.277 1.656 -0.4 0.4 0.3
H11 -0.674 -1.464 -4.839 0.2 -0.1 0.4
H12 0.259 -2.357 -3.517 0.1 -0.3 -0.1
H13 -1.846 -0.150 -3.100 0.0 0.0 -0.6
H14 -0.207 -1.785 -1.200 96.8 -101.5 35.8
H15 -0.585 0.128 2.659 0.0 0.0 -0.1
H16 -1.462 1.231 1.567 0.2 -0.3 -0.1
H17 1.830 -0.128 2.325 0.1 0.0 0.1
H18 1.398 -0.898 0.792 0.1 -0.2 -0.1
H19 2.534 0.454 0.799 -0.4 -0.2 0.2
H20 1.005 2.211 2.744 -0.1 -0.1 -0.4
H21 0.036 2.976 1.464 0.4 -0.2 0.1
H22 1.757 2.674 1.204 0.1 -0.1 0.0

## C=C[C@@H](C[C@@H](C=C)Oc1ccccc1)[N+](=O)[O-]

atom x y z Fx Fy Fz
C1 -2.068 -4.109 -0.596 0.2 -0.5 0.0
C2 -0.843 -3.596 -0.669 0.7 0.2 -0.4
C3 -0.574 -2.128 -0.549 -0.3 -0.6 -0.2
C4 0.424 -1.818 0.558 0.5 0.0 0.5
C5 0.462 -0.344 0.933 -0.5 0.3 0.4
C6 1.470 -0.093 2.015 -0.1 -0.1 0.0
C7 1.146 0.173 3.278 0.3 0.0 0.1
O8 0.796 0.342 -0.266 -0.1 0.5 -0.2
C9 0.417 1.648 -0.414 0.2 -0.6 -0.1
C10 -0.042 2.458 0.619 0.3 -0.1 -1.0
C11 -0.403 3.776 0.337 -1.1 2.8 0.1
C12 -0.305 4.282 -0.950 -15.5 56.3 -11.2
C13 0.163 3.459 -1.973 -0.6 2.5 -2.1
C14 0.521 2.147 -1.713 -0.3 0.5 1.6
N15 -0.036 -1.663 -1.886 0.4 -0.1 0.1
O16 1.074 -2.058 -2.205 -0.3 0.1 0.0
O17 -0.765 -0.968 -2.571 0.0 0.1 -0.1
H18 -2.935 -3.477 -0.464 -0.4 0.3 0.1
H19 -2.232 -5.174 -0.666 -0.1 -0.1 0.0
H20 0.025 -4.229 -0.814 -0.5 0.3 0.1
H21 -1.502 -1.575 -0.425 0.1 0.0 0.0
H22 1.415 -2.151 0.248 -0.3 0.0 0.0
H23 0.138 -2.393 1.439 0.0 0.2 -0.2
H24 -0.533 -0.030 1.270 0.4 -0.1 -0.2
H25 2.507 -0.178 1.711 0.0 0.0 0.1
H26 0.111 0.267 3.583 0.0 -0.1 0.1
H27 1.901 0.304 4.039 -0.1 0.1 -0.1
H28 -0.101 2.093 1.631 0.0 0.0 0.2
H29 -0.757 4.406 1.141 0.1 -0.2 0.0
H30 -0.615 5.406 -1.179 17.0 -61.2 12.5
H31 0.239 3.838 -2.983 0.0 -0.2 0.4
H32 0.868 1.486 -2.494 0.1 -0.2 -0.5

## COc1ccc(/C=C\C=C\P(C)C)cc1

atom x y z Fx Fy Fz
C1 2.543 0.431 4.408 0.9 -0.1 0.0
O2 1.382 -0.375 4.427 -0.4 -0.3 0.1
C3 0.931 -0.831 3.229 -0.6 0.0 0.1
C4 1.529 -0.555 2.004 -0.1 -0.6 -0.3
C5 0.974 -1.075 0.834 1.6 -0.1 0.9
C6 -0.175 -1.863 0.857 -0.4 -0.8 0.1
C7 -0.777 -2.426 -0.358 0.6 -0.3 0.9
C8 -0.916 -1.817 -1.552 2.8 5.0 7.3
C9 -0.592 -0.435 -1.854 23.1 54.1 66.1
C10 -0.664 0.083 -3.095 2.6 4.6 9.0
P11 -0.220 1.762 -3.587 -0.3 1.1 0.3
C12 -0.291 2.641 -1.979 0.2 1.4 -0.5
C13 -1.831 2.292 -4.301 -0.1 -0.3 0.1
C14 -0.740 -2.152 2.108 -0.2 -0.2 0.2
C15 -0.207 -1.640 3.276 -0.1 0.0 0.1
H16 2.385 1.338 3.822 -0.1 0.2 -0.2
H17 2.740 0.697 5.440 -0.1 0.0 0.2
H18 3.397 -0.117 4.005 -0.3 0.2 0.0
H19 2.425 0.042 1.941 0.2 0.1 0.0
H20 1.469 -0.882 -0.107 0.0 -0.5 0.4
H21 -1.162 -3.434 -0.264 -0.2 -0.2 -0.1
H22 -1.352 -2.389 -2.364 -0.3 1.3 -0.5
H23 -0.226 0.390 -0.773 -29.8 -64.5 -83.4
H24 -0.934 -0.580 -3.914 0.1 -1.1 0.8
H25 -0.247 3.712 -2.174 0.1 0.2 -0.7
H26 -1.205 2.414 -1.429 0.2 -0.1 -0.1
H27 0.571 2.379 -1.368 -0.3 0.4 -0.3
H28 -2.039 1.707 -5.197 0.0 0.1 0.1
H29 -2.651 2.164 -3.594 0.2 0.0 -0.1
H30 -1.765 3.340 -4.593 0.0 0.1 -0.1
H31 -1.621 -2.779 2.158 0.3 0.2 -0.1
H32 -0.651 -1.854 4.238 0.2 0.0 -0.5

## CSCCBr

atom x y z Fx Fy Fz
C1 -1.342 -0.822 -1.105 -34.2 -16.7 -71.2
S2 0.354 -0.355 -1.495 -1.9 -0.7 -3.1
C3 1.027 -0.184 0.172 -1.1 -0.2 0.4
C4 0.536 1.076 0.844 0.4 0.5 0.5
Br5 1.309 1.235 2.629 -0.2 -0.1 -0.2
H6 -1.886 -0.013 -0.625 -2.3 -0.4 -3.9
H7 -1.358 -1.709 -0.475 -1.7 -1.8 -3.6
H8 -1.922 -1.098 -2.241 40.9 19.6 81.2
H9 2.109 -0.154 0.057 0.2 -0.1 -0.2
H10 0.776 -1.066 0.760 0.0 -0.1 0.2
H11 -0.538 1.080 0.991 0.0 -0.1 -0.1
H12 0.839 1.964 0.301 -0.1 0.0 0.0